Computed geometry (gas phase, Å, at the energy minimum)

44
C14H23F3O2S2
C 1.5046 -2.3493 1.2168
C -0.2602 3.5148 0.8514
H 1.3420 -2.6277 -0.9091
C -1.2218 2.5247 0.2089
H 3.2581 -5.7693 -0.0415
C -1.4104 0.1817 0.6234
H -2.1478 2.4771 0.7964
C 3.1286 -3.6312 -0.2525
C 1.8897 -5.0444 1.4367
F -1.1699 0.7572 -2.9603
H -1.6923 0.3376 1.6725
H 2.6333 -1.5403 -0.4073
C -0.8068 4.9321 0.9070
O -2.5484 1.9543 -1.6856
H 2.6539 -4.8670 2.1968
C 2.4994 -4.9879 0.0445
C -2.2387 4.3001 -1.2924
F -3.3052 0.6329 -3.2099
S -1.1209 5.5993 -0.7404
H -0.6924 2.8909 -1.8299
H 1.7224 -5.2030 -0.6921
H 2.3120 -2.2697 1.9518
H 1.4420 -6.0173 1.6342
H 0.6751 3.5004 0.2898
H -3.1531 4.3103 -0.6968
H -0.0445 3.1559 1.8596
H -2.5008 4.5239 -2.3245
H -0.3341 -1.1937 -0.5787
C 0.6140 -1.1188 1.3672
S 0.5599 -3.8401 1.6562
H -0.0882 5.6059 1.3703
H -1.7291 4.9755 1.4900
H 3.9410 -3.4514 0.4590
H 3.5802 -3.6474 -1.2454
H 1.2237 -0.2388 1.1525
C -1.5885 2.9310 -1.2102
C 2.1294 -2.4813 -0.1671
H -1.2738 -1.9362 0.7060
C -0.6180 -1.0959 0.4702
O -0.5917 1.2624 0.1908
H 0.2948 -1.0412 2.4104
C -2.3118 1.4482 -2.8985
F -2.2327 2.3948 -3.8458
H -2.3229 0.1407 0.0257

Structure: FC(F)(F)O[C@H]1CSCC[C@@H]1OCCC[C@@H]1CCCCS1

29
C12H12N2O3
H -2.6923 2.3287 0.8202
H 1.0211 2.4300 -1.5655
H 1.0216 -2.2893 -1.7262
H -1.2733 -1.5616 -1.4007
N 0.3492 2.0268 -2.1998
H 2.0530 -0.2877 -2.2775
C -1.7697 0.5106 0.1561
N 2.3200 -0.4786 0.4990
H -2.0619 0.6493 -0.8763
C 1.9831 0.5335 -0.3679
C -1.0462 -0.6279 0.5130
O 2.2783 1.6975 -0.2223
O -0.6231 0.1319 -2.9693
O 1.9213 -2.7163 0.8238
H -0.7276 -2.6453 -0.1159
C -0.6330 -1.6391 -0.5261
H -0.1817 -1.7084 2.1570
H -2.0530 2.0022 3.1889
C -0.7135 -0.8135 1.8585
C 0.8307 -1.5012 -1.0014
H -0.8078 -0.0334 3.8521
C -1.7737 1.2700 2.4445
C 0.2171 0.6911 -2.2871
C -1.0699 0.1284 2.8158
H -0.3069 2.5978 -2.7004
C 1.7471 -1.7056 0.1941
C 1.2619 -0.1242 -1.5370
H 2.8585 -0.3200 1.3358
C -2.1292 1.4541 1.1143

Structure: NC(=O)[C@H]1C(=O)NC(=O)[C@H]1Cc1ccccc1

29
C12H12N2O3
C 1.3468 -0.7420 -1.6771
O -0.1376 2.2820 -2.5322
N 0.7292 0.1564 -2.5402
H -0.5969 0.2709 2.4581
H 1.8177 -1.8385 0.7498
C 1.4051 2.4726 0.1181
H 2.6048 0.2390 -0.3017
H 1.5855 -0.4039 1.7480
N 0.8925 3.6582 -0.2739
C -1.0397 -0.5110 1.8530
C -2.9713 -1.7842 1.1841
H -2.6046 -3.3273 -0.2620
H 0.2986 3.6934 -1.0873
C -0.8081 -2.2692 0.2336
H -4.0294 -1.9911 1.2575
H -0.1874 -2.8585 -0.4286
C -2.1699 -2.5333 0.3289
O 2.2978 2.3485 0.9347
H 0.5420 -0.0542 -3.5077
H -0.2349 1.1384 0.0339
H 1.3496 4.4900 0.0534
C -2.4023 -0.7733 1.9500
C 1.2351 -0.9234 0.8569
C 0.7252 1.2468 -0.4816
C 0.3768 1.3502 -1.9574
C -0.2272 -1.2500 0.9917
H -3.0160 -0.1918 2.6235
O 1.6709 -1.8615 -1.9758
C 1.5476 -0.0330 -0.3498

Structure: NC(=O)[C@H]1C(=O)NC(=O)[C@@H]1Cc1ccccc1

23
C10H12O
C 1.0657 -1.2424 1.7663
H -1.7639 -0.5602 -0.2515
H 0.3448 -1.7584 3.8421
H 1.3409 2.3424 0.2677
C -1.7253 -1.5741 -2.0812
H 1.7810 -2.0047 1.5136
H 1.9641 1.9660 -1.3524
H -2.5921 -2.1812 -1.8635
C -0.0815 0.1873 -1.4477
C 0.7028 -0.2013 0.9738
O -0.2276 0.5661 1.6176
C -0.2164 1.7169 -1.2452
C -1.2622 -0.6812 -1.2062
H -0.3869 2.3161 -2.1366
C 0.3148 -1.1161 2.9805
H -1.1582 0.4903 3.4660
H 0.3411 -0.0252 -2.4310
H -0.9804 1.9443 -0.5042
C -0.4477 -0.0081 2.8333
H 1.9534 -0.3924 -0.6829
C 1.0860 0.2001 -0.3973
C 1.1936 1.7327 -0.6200
H -1.2459 -1.7169 -3.0412

Structure: C=C[C@H]1CC[C@H]1c1ccco1

23
C10H12O
C 0.5262 -1.0488 0.5583
H -1.8961 -2.8432 2.2965
C -1.1561 -2.0853 2.0841
H 2.7187 -1.6090 0.6357
H -0.7012 -2.8226 0.1800
C 1.8299 -0.2964 -0.9893
C -1.6451 2.9184 -0.7159
C -0.3748 1.0758 -0.6661
C 0.3019 -0.2310 -0.7519
C 1.8749 -1.5128 -0.0429
O 0.2093 2.0145 0.1365
H 0.6992 -0.3549 1.3823
C -0.4928 -2.0623 0.9279
C -1.5127 1.5800 -1.2099
H -2.1757 1.0580 -1.8769
C -0.5773 3.1239 0.0903
H 2.1721 -0.4225 -2.0136
H -2.4252 3.6261 -0.9316
H -0.2245 -0.8501 -1.4799
H 1.7473 -2.4467 -0.5911
H -0.2446 3.9597 0.6767
H -0.9712 -1.3406 2.8471
H 2.3177 0.5699 -0.5463

Structure: C=C[C@H]1CC[C@@H]1c1ccco1

34
C16H15NO2
H 0.8170 0.6892 -3.5076
C 1.3482 1.4126 2.3148
H -0.1368 1.4410 0.0266
H -2.4920 1.5914 2.8106
C -1.1541 -2.4869 -2.3667
H -3.5148 -1.9263 0.5883
H -1.3300 -2.5364 -1.2946
C -2.2215 0.6643 2.3223
H 2.0608 1.9570 2.9244
C -0.7304 -0.1886 -2.3274
H -2.0968 -2.3556 -2.8919
C 3.5504 0.5013 -0.5930
C -3.1871 -0.1243 1.7133
C 1.3176 0.8618 -1.4311
N -1.5237 -1.7260 1.0654
C 1.7831 1.1201 0.9384
H 3.8251 0.7892 1.5157
H -4.2273 0.1665 1.7123
C 3.1231 0.8064 0.6923
C -0.6079 -0.9555 1.6498
C 0.8975 1.1688 -0.1399
H 2.9786 0.2676 -2.6514
H -0.2002 1.8335 -2.6063
C 0.3148 0.8765 -2.5607
O -0.2671 -1.3977 -2.6655
C 0.1789 1.0783 2.8829
H -0.0065 1.4268 3.8927
C -0.8885 0.2637 2.2756
H 0.4125 -1.3183 1.6243
O -1.8252 0.0098 -1.8633
H 4.5859 0.2476 -0.7712
H -0.6421 -3.3760 -2.7166
C 2.6486 0.5168 -1.6518
C -2.7898 -1.2985 1.0893

Structure: COC(=O)Cc1cccc(/C=C\c2cccnc2)c1